# Calculated heats of reaction (gas phase, 298.15 K, ±0.8 kcal/mol)

reaction: heat of reaction (kcal/mol) | Gibbs energy of reaction (kcal/mol)
- COc1cccc(C=CCS(C)(=O)=O)c1 + hydrogen chloride, Cl -> COc1cccc(C(Cl)CCS(C)(=O)=O)c1: -11.5 | -0.1
- COc1cccc(C=CCS(C)(=O)=O)c1 + chlorine, ClCl -> COc1ccc(Cl)c(C=CCS(C)(=O)=O)c1 + hydrogen chloride, Cl: -28.5 | -27.9
- COc1cccc(C=CCSC)c1 + bromine, BrBr -> COc1cccc(C(Br)C(Br)CSC)c1: -24.8 | -12.4
- COc1cccc(C=CCSC)c1 + hydrogen chloride, Cl -> COc1cccc(C(Cl)CCSC)c1: -11.5 | -0.2